# Computed conformers (gas phase, atoms numbered as in the SMILES, hydrogens last, ±0.1 kcal/mol)

## C[C@@](O)([C@@H]1N[C@H]2CS[C@H]2N1)[C@H]1CCCCCCO1

| conformer | shape | energy above the lowest (kcal/mol) |
| --- | --- | --- |
| 1 | C1-C2-O3-H22 73°; C1-C2-C4-N5 -65°; C1-C2-C11-C12 -68°; hydrogen bond O3-H···N5 2.22 Å | 0.00 |
| 2 | C1-C2-O3-H22 92°; C1-C2-C4-N5 51°; C1-C2-C11-C12 178°; hydrogen bond O3-H···N10 2.23 Å | 2.39 |
| 3 | C1-C2-O3-H22 75°; C1-C2-C4-N5 -65°; C1-C2-C11-C12 59°; hydrogen bond O3-H···N5 2.17 Å | 3.06 |
| 4 | C1-C2-O3-H22 -79°; C1-C2-C4-N5 176°; C1-C2-C11-C12 -50°; hydrogen bond O3-H···O18 2.02 Å | 3.21 |
| 5 | C1-C2-O3-H22 -151°; C1-C2-C4-N5 -45°; C1-C2-C11-C12 39°; hydrogen bond O3-H···O18 1.95 Å | 3.66 |

## C[C@@](O)(CC1(O)CC1)[C@@H]1CCN1CN

| conformer | shape | energy above the lowest (kcal/mol) |
| --- | --- | --- |
| 1 | C1-C2-O3-H18 153°; C1-C2-C4-C5 -171°; C2-C4-C5-O6 -73°; C4-C5-O6-H21 57°; C1-C2-C9-C10 -73°; hydrogen bond O6-H···N12 1.76 Å | 0.00 |
| 2 | C1-C2-O3-H18 65°; C1-C2-C4-C5 -177°; C2-C4-C5-O6 -75°; C4-C5-O6-H21 60°; C1-C2-C9-C10 -66°; hydrogen bond O6-H···N12 1.77 Å; hydrogen bond N14-H···O3 2.17 Å | 1.01 |
| 3 | C1-C2-O3-H18 -81°; C1-C2-C4-C5 59°; C2-C4-C5-O6 63°; C4-C5-O6-H21 72°; C1-C2-C9-C10 176°; hydrogen bond O3-H···N12 2.14 Å | 2.74 |
| 4 | C1-C2-O3-H18 -83°; C1-C2-C4-C5 54°; C2-C4-C5-O6 59°; C4-C5-O6-H21 73°; C1-C2-C9-C10 176°; hydrogen bond O3-H···N12 2.13 Å | 3.48 |
| 5 | C1-C2-O3-H18 75°; C1-C2-C4-C5 -57°; C2-C4-C5-O6 -56°; C4-C5-O6-H21 -75°; C1-C2-C9-C10 -62°; hydrogen bond O3-H···O6 1.99 Å | 4.05 |

## C[C@@](O)(C[C@@H]1C[C@@H]2COC[C@H]2[C@@H](F)[C@@H]1C(F)F)c1nnon1

| conformer | shape | energy above the lowest (kcal/mol) |
| --- | --- | --- |
| 1 | C1-C2-O3-H26 -70°; C1-C2-C4-C5 171°; C2-C4-C5-C6 -166°; C12-C14-C15-F16 -72°; C1-C2-C18-N19 -67°; C4 on C5 equatorial; C8 on C7 equatorial; C10 on C11 equatorial; F13 on C12 axial; C15 on C14 axial | 0.00 |
| 2 | C1-C2-O3-H26 -64°; C1-C2-C4-C5 176°; C2-C4-C5-C6 -167°; C12-C14-C15-F16 -72°; C1-C2-C18-N19 82°; C4 on C5 equatorial; C8 on C7 equatorial; C10 on C11 equatorial; F13 on C12 axial; C15 on C14 axial | 0.35 |
| 3 | C1-C2-O3-H26 -180°; C1-C2-C4-C5 51°; C2-C4-C5-C6 -160°; C12-C14-C15-F16 50°; C1-C2-C18-N19 165°; C4 on C5 equatorial; C8 on C7 equatorial; C10 on C11 equatorial; F13 on C12 axial; C15 on C14 axial | 2.59 |
| 4 | C1-C2-O3-H26 -72°; C1-C2-C4-C5 -180°; C2-C4-C5-C6 -147°; C12-C14-C15-F16 155°; C1-C2-C18-N19 -72°; C4 on C5 equatorial; C8 on C7 equatorial; C10 on C11 equatorial; F13 on C12 axial; C15 on C14 axial | 2.67 |
| 5 | C1-C2-O3-H26 -81°; C1-C2-C4-C5 -50°; C2-C4-C5-C6 -66°; C12-C14-C15-F16 156°; C1-C2-C18-N19 -64°; C4 on C5 equatorial; C8 on C7 equatorial; C10 on C11 equatorial; F13 on C12 axial; C15 on C14 axial | 3.03 |

## C[C@@](O)(C[C@@H]1C[C@H]2COC[C@H]2[C@H](F)[C@@H]1C(F)F)c1nnon1

| conformer | shape | energy above the lowest (kcal/mol) |
| --- | --- | --- |
| 1 | C1-C2-O3-H26 -68°; C1-C2-C4-C5 -166°; C2-C4-C5-C6 -68°; C12-C14-C15-F16 -79°; C1-C2-C18-N19 -70°; C4 on C5 equatorial; C8 on C7 axial; C10 on C11 equatorial; F13 on C12 equatorial; C15 on C14 axial | 0.00 |
| 2 | C1-C2-O3-H26 -63°; C1-C2-C4-C5 172°; C2-C4-C5-C6 -177°; C12-C14-C15-F16 66°; C1-C2-C18-N19 81°; C4 on C5 equatorial; C8 on C7 axial; C10 on C11 equatorial; F13 on C12 equatorial; C15 on C14 axial | 1.96 |
| 3 | C1-C2-O3-H26 -65°; C1-C2-C4-C5 -163°; C2-C4-C5-C6 -60°; C12-C14-C15-F16 58°; C1-C2-C18-N19 -68° | 2.08 |
| 4 | C1-C2-O3-H26 67°; C1-C2-C4-C5 84°; C2-C4-C5-C6 -60°; C12-C14-C15-F16 61°; C1-C2-C18-N19 173°; C4 on C5 axial; C8 on C7 equatorial; C10 on C11 axial; F13 on C12 axial; C15 on C14 equatorial | 3.20 |
| 5 | C1-C2-O3-H26 180°; C1-C2-C4-C5 48°; C2-C4-C5-C6 -173°; C12-C14-C15-F16 79°; C1-C2-C18-N19 173°; C4 on C5 equatorial; C8 on C7 axial; C10 on C11 equatorial; F13 on C12 equatorial; C15 on C14 axial | 3.28 |

## C[C@@](O)(CCc1c[nH]c2ccnnc12)n1nnc(S)n1

| conformer | shape | energy above the lowest (kcal/mol) |
| --- | --- | --- |
| 1 | C1-C2-O3-H24 -72°; C1-C2-C4-C5 -179°; C2-C4-C5-C6 -76°; C4-C5-C6-C7 113°; C1-C2-N15-N16 110° | 0.00 |
| 2 | C1-C2-O3-H24 -179°; C1-C2-C4-C5 50°; C2-C4-C5-C6 58°; C4-C5-C6-C7 62°; C1-C2-N15-N16 175° | 0.23 |
| 3 | C1-C2-O3-H24 179°; C1-C2-C4-C5 68°; C2-C4-C5-C6 80°; C4-C5-C6-C7 -121°; C1-C2-N15-N16 170° | 0.89 |
| 4 | C1-C2-O3-H24 -48°; C1-C2-C4-C5 52°; C2-C4-C5-C6 67°; C4-C5-C6-C7 78°; C1-C2-N15-N16 -162° | 1.41 |
| 5 | C1-C2-O3-H24 180°; C1-C2-C4-C5 74°; C2-C4-C5-C6 -65°; C4-C5-C6-C7 123°; C1-C2-N15-N16 167° | 3.04 |

## C[C@@](O)(CO)[C@]1(O)NCC[C@@H]1C=O

| conformer | shape | energy above the lowest (kcal/mol) |
| --- | --- | --- |
| 1 | C1-C2-O3-H17 143°; C1-C2-C4-O5 -166°; C2-C4-O5-H20 -60°; C1-C2-C6-O7 -62°; C2-C6-O7-H21 -86°; hydrogen bond O3-H···O5 2.13 Å; hydrogen bond O5-H···N8 2.05 Å | 0.00 |
| 2 | C1-C2-O3-H17 -163°; C1-C2-C4-O5 63°; C2-C4-O5-H20 -178°; C1-C2-C6-O7 -65°; C2-C6-O7-H21 -34°; hydrogen bond O3-H···N8 2.14 Å; hydrogen bond O7-H···O5 1.84 Å | 1.94 |
| 3 | C1-C2-O3-H17 83°; C1-C2-C4-O5 -69°; C2-C4-O5-H20 85°; C1-C2-C6-O7 168°; C2-C6-O7-H21 -41°; hydrogen bond O3-H···O5 2.13 Å; hydrogen bond O7-H···O3 2.02 Å | 2.38 |
| 4 | C1-C2-O3-H17 140°; C1-C2-C4-O5 -165°; C2-C4-O5-H20 -63°; C1-C2-C6-O7 -68°; C2-C6-O7-H21 77°; hydrogen bond O3-H···O5 2.09 Å; hydrogen bond O5-H···N8 2.06 Å | 2.92 |
| 5 | C1-C2-O3-H17 -179°; C1-C2-C4-O5 -63°; C2-C4-O5-H20 -43°; C1-C2-C6-O7 66°; C2-C6-O7-H21 29°; hydrogen bond O3-H···O13 1.79 Å; hydrogen bond O5-H···O3 2.27 Å; hydrogen bond O7-H···O3 2.09 Å | 3.71 |